## Calculated acidities of NC(=O)CC(=O)C=CC[N+](=O)[O-] (gas phase, 298.15 K, from a machine-learned potential, ±0.02 eV)

ion formed                        atom  deprotonation enthalpy (eV)
NC(=O)CC(=O)C=C[CH-][N+](=O)[O-]  C     13.762
NC(=O)[CH-]C(=O)C=CC[N+](=O)[O-]  C     14.164
[NH-]C(=O)CC(=O)C=CC[N+](=O)[O-]  N     15.017